## Tautomeric equilibria (calculated, isolated molecules, 298.15 K, from a machine-learned potential, ±0.02 eV)

tautomer A: tautomer B; ΔH (A to B) (eV); ΔG (A to B) (eV)
- C=CCCNC(=C)O: C=CCCNC(C)=O; -1.108; -1.135
- C=CCCN=C(C)O: C=CCCNC(C)=O; -0.597; -0.599
- CC#CCC(=O)N(C)C=CO: CC#CCC(=O)N(C)CC=O; -0.167; -0.200
- CC#CC=C(O)N(C)CC=O: CC#CCC(=O)N(C)CC=O; -0.647; -0.663
- CC#CC=C(O)N(C)C=CO: CC#CCC(=O)N(C)CC=O; -0.914; -0.938
- O=c1cc(C=C(O)O)cc[nH]1: O=C(O)Cc1ccnc(O)c1; -0.857; -0.865
- O=C(O)C=C1C=CN=C(O)C1: O=C(O)Cc1ccnc(O)c1; -0.797; -0.802
- O=C1CC(C=C(O)O)=CC=N1: O=C(O)Cc1ccnc(O)c1; -1.781; -1.752
- OC(O)=Cc1ccnc(O)c1: O=C(O)Cc1ccnc(O)c1; -0.858; -0.869
- C#CC1=C(O)CCC(N)C1: C#CC1CC(N)CCC1=O; -0.046; -0.050
- C#CC1CC(N)CC=C1O: C#CC1CC(N)CCC1=O; -0.401; -0.404
- COC(O)=COC(=O)NCO: COC(=O)COC(=O)NCO; -1.188; -1.191
- COC(O)=COC(O)=NCO: COC(=O)COC(=O)NCO; -2.008; -2.031
- COC(=O)COC(O)=NCO: COC(=O)COC(=O)NCO; -0.839; -0.864
- CS(=O)(=O)C1=C(O)OC(Cc2ccccc2)C1: CS(=O)(=O)C1CC(Cc2ccccc2)OC1=O; -0.595; -0.610
- CC(O)=Nc1ncn[nH]1: CC(=O)Nc1nc[nH]n1; 0.003; -0.026
- C=C(O)N=c1nc[nH][nH]1: CC(=O)Nc1nc[nH]n1; -1.884; -1.912
- CC(=O)N=c1[nH]cn[nH]1: CC(=O)Nc1nc[nH]n1; -0.146; -0.150
- CC(=O)Nc1ncn[nH]1: CC(=O)Nc1nc[nH]n1; 0.204; 0.209
- C=C(O)c1coc(Br)n1: CC(=O)c1coc(Br)n1; -0.467; -0.495
- C#CCC=C(O)OC(C)CCC#N: C#CCCC(=O)OC(C)CCC#N; -1.103; -1.137
- CC(=O)OC(C=C[Si](C)(C)C)=CO: CC(=O)OC(C=O)C=C[Si](C)(C)C; -0.080; -0.114
- C=C(O)OC(C=O)C=C[Si](C)(C)C: CC(=O)OC(C=O)C=C[Si](C)(C)C; -1.117; -1.139
- C=C(O)OC(C=C[Si](C)(C)C)=CO: CC(=O)OC(C=O)C=C[Si](C)(C)C; -1.155; -1.191
- COc1ccc(C(C)=C(O)O)cc1: COc1ccc(C(C)C(=O)O)cc1; -0.948; -0.927
- CC(=O)C=CCc1cccc(CN)c1: CC(=O)CC=Cc1cccc(CN)c1; -0.012; -0.032
- CC(O)=CC=Cc1cccc(CN)c1: CC(=O)CC=Cc1cccc(CN)c1; -0.200; -0.216
- C=C(O)C=CCc1cccc(CN)c1: CC(=O)CC=Cc1cccc(CN)c1; -0.458; -0.499
- C=C(O)CC=Cc1cccc(CN)c1: CC(=O)CC=Cc1cccc(CN)c1; -0.489; -0.517